# Geometry (calculated, isolated molecules, Å, at the energy minimum)

## C1CC[C@@H]2CN[C@@H]3CCCC[C@]23NC1, C12H22N2

36
C12H22N2
C 1.02 2.73 0.84
N -0.56 1.83 -1.72
C -0.49 2.68 0.61
H -0.85 3.63 0.22
H -0.05 -3.65 1.45
C -0.32 0.18 -0.00
H 1.54 3.03 -0.07
N -1.05 -0.45 1.09
C -0.13 -1.92 -1.54
H -1.29 0.24 1.79
H -1.20 -1.97 2.45
C 1.20 0.31 0.23
H 1.06 1.09 2.23
C -0.91 1.56 -0.32
C -0.67 -0.52 -1.33
H -1.70 -2.83 -0.38
H 1.26 3.49 1.59
H -0.98 2.54 1.58
H 0.73 0.42 -2.69
H -1.76 -0.61 -1.30
H 0.28 2.39 -1.76
H 1.68 0.59 -0.71
C -0.43 -1.59 1.78
H -0.40 -3.92 -0.83
H 2.60 1.39 1.45
H 1.13 -2.62 0.70
H -0.44 -2.27 -2.53
H -0.93 0.42 -3.27
C 0.06 -2.73 0.88
H -2.00 1.46 -0.26
C -0.31 0.52 -2.38
H 1.62 -0.66 0.51
C 1.53 1.36 1.28
H 0.97 -1.91 -1.56
H 0.41 -1.28 2.42
C -0.61 -2.91 -0.48

Rotational constants (GHz): 1.114, 0.643, 0.501

## C1CC[C@@H]2CN[C@H]3CCCC[C@@]23NC1, C12H22N2

36
C12H22N2
H -0.54 2.83 -2.08
H -1.64 -2.75 -0.65
H 2.08 -0.67 -0.37
H 2.27 0.55 1.82
H 0.03 -1.38 -1.57
C 1.38 -0.86 0.44
H 1.60 2.67 -0.89
C -0.89 -0.29 1.35
H -2.03 0.84 -1.42
C 0.20 2.08 -2.38
H -2.11 -0.50 -2.54
C 1.06 1.77 -1.18
C -1.42 0.13 -1.97
H -1.72 0.42 1.21
H 0.66 1.73 0.81
H -2.70 -1.34 -0.45
H -1.01 -0.35 3.49
H 0.83 -1.90 2.92
C -1.68 -1.72 -0.28
H 1.82 1.03 -1.46
C 2.00 -0.51 1.79
C -0.52 0.87 -2.96
N 0.26 1.35 -0.03
H 0.21 0.17 -3.37
H 1.46 -0.58 3.88
H -1.13 1.20 -3.81
C 0.07 -0.09 0.17
C 1.03 -0.83 2.92
N -1.32 -1.67 1.14
H -2.10 -1.91 1.73
C -0.28 -0.07 2.72
H -0.10 1.00 2.85
H 1.15 -1.92 0.43
C -0.68 -0.79 -1.00
H 2.93 -1.06 1.92
H 0.82 2.53 -3.16

Rotational constants (GHz): 1.167, 0.600, 0.472

## C1CC[C@@H]2CN[C@@H]3CNCC[C@@H]3[C@H]2CC1, C13H24N2

39
C13H24N2
H 3.44 0.02 -0.06
H -1.81 -2.70 1.68
C -2.08 -1.69 2.00
C 0.44 0.13 -1.43
N 2.43 -0.02 0.02
C 1.97 -1.40 0.09
H -0.84 3.17 -2.55
N 1.02 2.99 -1.63
H -0.34 0.59 0.52
H -0.94 2.53 -0.90
C -2.62 -0.88 0.82
C 1.68 2.19 -0.61
H 1.18 -0.56 2.40
H 2.08 -1.94 -0.86
H -2.89 -1.81 2.72
C -0.35 2.52 -1.83
H -3.58 -1.31 0.50
H -1.08 0.07 2.69
C 1.81 0.74 -1.07
H 0.07 -2.35 0.24
H -1.28 0.74 -2.62
H -1.68 -1.72 -0.94
C -0.90 -1.01 2.69
H 1.15 2.19 0.35
H 2.42 0.72 -1.98
C -0.30 -0.28 -0.15
H 2.68 2.59 -0.43
H -2.85 0.12 1.19
H 0.28 1.14 -3.31
C 0.51 -1.40 0.55
C 0.47 -1.32 2.08
H -0.87 -1.31 3.74
C -0.28 1.10 -2.38
H -2.24 -0.07 -1.09
H 1.01 3.96 -1.34
C -1.73 -0.76 -0.41
H 0.83 -2.27 2.47
H 2.58 -1.93 0.83
H 0.61 -0.78 -2.00

Rotational constants (GHz): 0.952, 0.475, 0.383

## C1CC[C@@H]2CN[C@@H]3CSCC[C@@H]3[C@H]2CC1, C13H23NS

38
C13H23NS
C 1.18 0.07 2.39
H 1.71 -0.89 -1.53
H -1.62 0.67 2.55
C 0.09 0.20 1.33
H 3.81 -0.06 1.17
H -2.09 -1.43 -3.91
C -0.98 -1.20 -2.06
C -1.28 -0.16 1.91
H 2.32 -1.39 0.02
C -2.02 0.34 -0.35
H 1.56 -0.96 2.41
H 2.94 1.06 3.12
N -2.23 -0.47 0.84
H 3.25 0.77 -1.12
C 0.30 -0.62 0.05
H -3.58 -0.86 -1.24
H -0.87 -0.16 -3.94
C 2.50 0.71 -0.33
H -4.05 0.81 -0.94
H 0.72 0.24 3.37
C -0.70 -0.13 -1.01
C 1.74 -0.61 -0.48
C 3.21 0.85 1.01
H -0.25 0.74 -1.52
H -1.93 1.41 -0.12
H 1.88 2.07 2.16
H 3.93 1.68 0.96
H -3.18 -0.37 1.17
H -1.17 -1.04 2.55
H 0.06 1.26 1.03
C -1.63 -0.64 -3.32
H -1.63 -1.96 -1.60
H 1.83 1.56 -0.49
C 2.32 1.07 2.22
C -3.23 0.17 -1.27
H -0.06 -1.72 -2.34
S -2.87 0.65 -2.96
H 0.04 -1.66 0.29

Rotational constants (GHz): 1.029, 0.341, 0.287

## C1CC[C@@H]2CN[C@@H]3CSCC[C@H]3[C@@H]2CC1, C13H23NS

38
C13H23NS
H -0.49 0.14 -1.36
H 0.09 -1.37 -3.28
C 1.22 -0.07 0.87
H -2.40 -1.89 -0.14
H 3.04 -1.10 0.37
H -1.37 2.30 2.81
C -2.62 -1.37 -2.21
H 2.36 2.03 2.15
H 2.31 3.23 0.88
H 1.08 1.56 -0.57
S -1.79 -2.81 -2.89
C -0.30 -0.29 0.74
C -1.13 0.92 1.19
H 0.56 -3.04 -2.95
H 0.58 3.60 2.59
H 2.71 1.11 -0.14
C 0.19 -1.87 -1.19
H -2.77 -0.20 -0.44
H 1.87 -0.84 -1.67
C 1.77 2.38 1.30
H -3.69 -1.60 -2.24
C -0.10 -2.23 -2.64
N 1.62 -1.61 -1.06
H -2.45 -0.52 -2.87
C 1.97 -1.27 0.31
H 1.75 -2.15 0.92
C -0.69 -0.71 -0.69
H -2.11 0.56 1.51
H -0.06 1.18 3.06
C -2.18 -1.04 -0.79
C -0.54 1.79 2.30
C 1.71 1.26 0.27
H -0.54 -1.13 1.39
H 1.45 -0.03 1.94
C 0.41 2.87 1.80
H -0.09 3.41 0.98
H -1.33 1.57 0.33
H -0.03 -2.75 -0.57

Rotational constants (GHz): 1.073, 0.334, 0.279

## C1CC[C@@H]2CN[C@@H]3CSCC[C@H]3[C@H]2CC1, C13H23NS

38
C13H23NS
C 0.47 -0.62 -1.99
C -0.89 0.25 -0.05
C 0.23 1.29 -0.13
H -1.73 0.68 -0.60
S 1.23 -3.22 -2.41
H 1.13 -1.40 -3.89
H -2.15 0.73 1.63
C 0.68 2.27 2.19
H -0.40 2.56 -1.75
H 0.46 0.83 -3.42
C 0.14 -2.17 -0.05
H 1.14 -1.90 0.29
H 1.33 2.17 -1.76
C -1.41 -0.03 1.36
H 1.49 -0.55 -1.58
H 0.75 3.23 2.70
H 0.56 -0.52 2.13
H -1.39 -1.40 -1.31
H -0.51 -1.88 -3.44
H 0.47 1.18 4.01
C 0.09 2.49 0.80
H 1.70 1.91 2.07
C -0.09 1.30 3.09
H -1.97 -0.97 1.34
H -0.79 -3.72 -1.22
H -0.74 -0.72 3.28
C -0.48 -1.01 -0.84
H 0.62 3.34 0.34
H 1.18 0.79 0.13
C -0.37 -0.07 2.49
C 0.33 1.75 -1.59
C 0.49 -1.70 -3.05
H -0.96 2.79 0.86
C 0.21 -3.42 -0.92
H -0.46 -2.40 0.83
H -1.05 1.75 3.37
N 0.02 0.66 -2.52
H 0.67 -4.25 -0.38

Rotational constants (GHz): 0.985, 0.358, 0.292